# Heats of reaction, computed (isolated molecules, 298.15 K, ±0.6 kcal/mol)

{"reaction": "O=Cc1nc(Br)co1 + NO → ON=Cc1nc(Br)co1 + O", "type": "oxime formation", "heat_of_reaction_kcal_per_mol": -15.2}
{"reaction": "O=Cc1nc(Br)co1 + O → OC(O)c1nc(Br)co1", "type": "hydration of the carbonyl group", "heat_of_reaction_kcal_per_mol": -7.0}